**Geometry (computed, isolated molecules, Å, at the energy minimum)**

CS[C@@H]1C[N@@]1C1CCC1, C7H13NS

22
CS[C@@H]1C[N@@]1C1CCC1
H -0.72 -1.51 3.86
S -2.13 -1.27 1.97
N -0.63 -0.68 -0.28
C -1.74 -0.26 0.57
H 0.23 -1.19 2.39
H 0.71 0.36 -3.00
H 1.34 1.64 0.69
C 0.16 0.41 -0.81
H 1.80 -0.07 0.51
H -0.46 1.30 -1.01
C 1.07 0.11 -2.01
H 1.38 -0.93 -1.98
H -0.62 0.14 3.22
C 2.13 1.02 -1.36
H 3.17 0.72 -1.43
C -0.66 -0.91 2.95
H -2.28 -0.03 -1.55
C 1.41 0.81 -0.01
H -1.83 0.81 0.72
H 2.04 2.05 -1.70
C -1.99 -0.76 -0.80
H -2.38 -1.76 -0.93

Rotational constants (GHz): 2.862, 0.781, 0.650

CN(C)C/C=N/CC(=O)O, C6H12N2O2

22
CN(C)C/C=N/CC(=O)O
N -1.07 -0.85 0.87
H -2.97 -1.64 1.20
C 0.72 -0.77 -0.75
H -1.39 -0.22 -1.07
C 2.45 0.13 -2.13
O -1.52 -0.15 3.35
H 2.07 1.34 0.23
H 1.65 2.41 -1.12
H 2.78 1.02 -2.67
N 1.19 0.41 -1.47
H 0.38 1.77 -0.09
C -2.47 -0.66 1.20
H -3.01 -0.02 0.50
C -0.70 -0.59 -0.31
H 3.25 -0.14 -1.41
C 1.33 1.54 -0.56
H 0.76 -1.61 -1.44
C -2.63 -0.10 2.60
H -0.82 -0.53 2.78
O -3.66 0.34 3.01
H 2.33 -0.68 -2.83
H 1.34 -1.01 0.12

Rotational constants (GHz): 3.589, 0.486, 0.467